One bond to hydrogen stretched or pressed, calculated positions (Å) and forces (meV/Å, ±9). Atoms in the order of the SMILES, hydrogens last

molecule	bond	relaxed length (Å)	length (Å)	force on H, away from its neighbour (meV/Å)	energy above the relaxed shape (meV)
C#CC/C(Cc1ccc(F)cc1)=N\O	C5–H18	1.089	1.001	3745	151

## C#CC/C(Cc1ccc(F)cc1)=N\O

C1: at (-2.790, 0.568, -2.086); force (-61, -42, -30)
C2: at (-1.817, 1.103, -1.621); force (50, 14, 19)
C3: at (-0.628, 1.750, -1.069); force (-12, 18, -2)
C4: at (0.638, 0.979, -1.350); force (97, 54, 16)
C5: at (0.640, -0.514, -1.204); force (2495, 1358, 2046)
C6: at (0.391, -0.912, 0.232); force (81, 36, 67)
C7: at (1.363, -0.655, 1.201); force (-11, -16, 20)
C8: at (1.154, -0.990, 2.532); force (7, 15, -30)
C9: at (-0.049, -1.579, 2.880); force (-7, -6, 16)
F10: at (-0.262, -1.903, 4.167); force (-2, -4, 1)
C11: at (-1.037, -1.844, 1.952); force (-13, -4, 18)
C12: at (-0.807, -1.504, 0.623); force (23, 1, -16)
N13: at (1.758, 1.521, -1.641); force (-17, 3, 17)
O14: at (1.674, 2.923, -1.691); force (-19, 8, 0)
H15: at (-3.654, 0.106, -2.497); force (23, 16, 12)
H16: at (-0.534, 2.758, -1.466); force (-2, -8, 7)
H17: at (-0.740, 1.839, 0.015); force (0, -1, -1)
H18: at (-0.072, -0.906, -1.789); force (-2665, -1473, -2180)
H19: at (1.607, -0.883, -1.541); force (40, 30, 42)
H20: at (2.294, -0.188, 0.906); force (-5, 2, 2)
H21: at (1.898, -0.801, 3.291); force (2, -2, 5)
H22: at (-1.961, -2.304, 2.271); force (4, 0, -8)
H23: at (-1.571, -1.696, -0.117); force (-22, 1, -10)
H24: at (2.566, 3.166, -1.946); force (13, -3, -10)